Geometry, computed (gas phase, Å, at the energy minimum):

**O=C[C@H]1S[C@](F)([N+](=O)[O-])O[C@@]1(C(=O)OC(=O)O)C(=O)C(=O)O, C8H4FNO11S**

Rotational constants (GHz): 0.334, 0.297, 0.196

26
O=C[C@H]1S[C@](F)([N+](=O)[O-])O[C@@]1(C(=O)OC(=O)O)C(=O)C(=O)O C8H4FNO11S
C -1.2640 -1.6913 -1.1599
S -2.6740 -0.6738 -0.6572
C -0.1957 0.2062 -0.3277
O -1.9714 -3.8291 -0.4891
N -1.2242 -2.9163 -0.2114
C 1.6919 -1.1037 2.5061
O -0.7903 2.0430 -2.4003
H -2.7704 1.8352 -2.0911
O -0.4907 -2.8223 0.7523
O 0.2038 2.8728 0.5453
O 1.8250 0.6854 -1.5693
O 3.0223 -1.0707 2.5178
C 0.9592 1.0845 -0.8424
O 1.3182 -0.4776 1.3394
H -1.8984 1.3548 0.3422
C -1.5970 0.7808 -0.5336
O 0.9719 -1.5953 3.3085
C 1.0107 2.4950 -0.2599
C 0.0279 -0.0634 1.1794
C -1.7359 1.6264 -1.7807
O -0.1025 -1.0003 -1.0691
O 2.0192 3.2166 -0.7165
H 3.2974 -1.5440 3.3113
F -1.3738 -2.2011 -2.3850
O -0.7723 0.1270 2.0324
H 2.5128 2.6610 -1.3414

**O=C[C@H]1S[C@@](F)([N+](=O)[O-])O[C@]1(C(=O)OC(=O)O)C(=O)C(=O)O, C8H4FNO11S**

Rotational constants (GHz): 0.325, 0.277, 0.197

26
O=C[C@H]1S[C@@](F)([N+](=O)[O-])O[C@]1(C(=O)OC(=O)O)C(=O)C(=O)O C8H4FNO11S
H 2.0776 0.1125 -1.0313
C 1.5474 0.2651 -0.0892
C 1.4408 1.7578 0.1908
C 0.8791 -0.8830 2.0800
C 0.7275 -1.8429 -2.2649
C 0.2756 -1.8260 -0.8030
O 1.7606 -1.3456 -2.6280
O -0.1092 -2.5369 -3.0237
H 0.2465 -2.5339 -3.9231
H 2.3542 2.2205 0.5936
O 0.0403 -2.8459 -0.2219
N 0.7334 0.1216 3.2558
O -0.8415 0.4213 -2.0414
H -4.3736 2.3983 0.0755
O -2.5635 2.4746 -1.3786
O 0.6416 -0.3221 4.3760
O 0.7403 1.2913 2.9187
F 0.8311 -2.0915 2.6226
O -1.8883 0.7417 -0.0399
S 2.4418 -0.6202 1.2056
O -0.1780 -0.6390 1.2540
C -0.8849 0.3396 -0.8525
C 0.1901 -0.4480 -0.0968
O -3.7891 1.6804 0.3439
C -2.7440 1.7247 -0.4781
O 0.4444 2.3855 -0.0439